Bond strengths (calculated, isolated molecules, 298.15 K, ±2 kJ/mol)

**CC(=O)Nc1scnc1C(C)=O**

bond: radicals formed | bond dissociation enthalpy (kJ/mol)
C-C: [CH3] (methyl radical) + CC(=O)c1ncsc1N[C]=O | 385
C-N: C[C]=O (acetyl radical) + CC(=O)c1ncsc1[NH] | 351
C-N: CC([NH])=O + CC(=O)c1[c]scn1 | 515
C-C: CC(=O)Nc1[c]ncs1 + C[C]=O (acetyl radical) | 458
C-C: CC(=O)Nc1scnc1[C]=O + [CH3] (methyl radical) | 377
C-H: [CH2]C(=O)Nc1scnc1C(C)=O + [H] (hydrogen atom) | 409
N-H: CC(=O)[N]c1scnc1C(C)=O + [H] (hydrogen atom) | 420
C-H: CC(=O)Nc1s[c]nc1C(C)=O + [H] (hydrogen atom) | 463
C-H: [CH2]C(=O)c1ncsc1NC(C)=O + [H] (hydrogen atom) | 401

**CC(=O)Nc1snnc1CF**

C-C: [CH3] (methyl radical) + O=[C]Nc1snnc1CF | 386
C-N: C[C]=O (acetyl radical) + [NH]c1snnc1CF | 355
C-N: CC([NH])=O + FCc1[c]snn1 | 493
C-C: CC(=O)Nc1[c]nns1 + [CH2]F | 459
C-F: [CH2]c1nnsc1NC(C)=O + [F] (fluorine atom) | 422
C-H: [CH2]C(=O)Nc1snnc1CF + [H] (hydrogen atom) | 410
N-H: CC(=O)[N]c1snnc1CF + [H] (hydrogen atom) | 400
C-H: CC(=O)Nc1snnc1[CH]F + [H] (hydrogen atom) | 376